Computed tautomers (gas phase, 298.15 K, from a machine-learned potential, ±1.7 kJ/mol):

tautomer A: tautomer B, ΔH (A to B) (kJ/mol), ΔG (A to B) (kJ/mol)
OC(O)=CCCC1CC1: O=C(O)CCCC1CC1, -103.7, -106.0